## Reaction enthalpies from bond strengths (calculated, isolated molecules, 298.15 K, bond dissociation enthalpies in kJ/mol, machine-learned potential, ±2 kJ/mol)

CC(=O)Oc1ncccc1C#N + BrBr -> N#Cc1cccnc1Br + CC(=O)OBr
Broken: C-O in CC(=O)Oc1ncccc1C#N 415.4, Br-Br in BrBr 192.5
Formed: C-Br in N#Cc1cccnc1Br 321.1, O-Br in CC(=O)OBr 177.8
ΔH = 607.9 - 498.9 = 109.0 kJ/mol